**Heats of reaction (computed, isolated molecules, 298.15 K, ±0.6 kcal/mol)**

reaction: heat of reaction (kcal/mol); ΔG (kcal/mol)
C=CNC(C=C)C1CO1 + BrBr → C=CC(NC(Br)CBr)C1CO1: -31.1; -20.3
C=CNC(C=C)C1CO1 + Br → C=CNC(C(C)Br)C1CO1: -19.1; -8.9
C=CNC(C=C)C1CO1 + BrBr → C=CNC(C(Br)CBr)C1CO1: -29.5; -17.9
C=CNC(C=C)C1CO1 + ClCl → C=CNC(C=C)C1(Cl)CO1 + Cl: -30.5; -30.1
C=CNC(C=C)CC + ClCl → C=CNC(Cl)(C=C)CC + Cl: -33.9; -33.0
C=CNC(C=C)CC + O → C=CC(CC)NCCO: -4.6; 6.7
C=CNC(C=C)CC + Br → C=CNC(CC)C(C)Br: -20.6; -9.4
C=CNC(C=C)CC + BrBr → C=CNC(CC)C(Br)CBr: -30.7; -19.1
C=CNC(C=C)CF + ClCl → C=CNC(C=C)C(F)Cl + Cl: -29.8; -29.5
C=CNC(C=C)CF + C=CC=C → C=CC(CF)NC1CC=CCC1: -35.2; -20.8
C=CNC(C=C)CF + Br → C=CNC(CF)C(C)Br: -20.1; -9.4
C=CNC(C=C)CF + O → C=CC(CF)NCCO: -2.9; 7.6
C=CNC(C=C)CN + Cl → C=CC(CN)NC(C)Cl: -13.4; -3.1
C=CNC(C=C)CN + O → C=CNC(CN)CCO: -8.5; 2.8
C=CNC(C=C)CN + C → C=C + C=CNC(C)CN: 4.9; 4.1
C=CNC(C=C)CN + C=CC=C → C=CNC(CN)C1CC=CCC1: -38.4; -23.4
C=CNC(C=C)OC + [H][H] → C=CNC(CC)OC: -31.4; -22.8
C=CNC(C=C)OC + O → C=CNC(OC)C(C)O: -14.9; -3.7
C=CNC(C=C)OC + C=CC=C → C=CNC(OC)C1CC=CCC1: -41.4; -26.6
C=CNC(C=C)OC + Br → C=CNC(CCBr)OC: -18.9; -7.9
C=CNC(C=C)S(C)=O + [H][H] → C=CNC(CC)S(C)=O: -30.8; -22.4
C=CNC(C=C)S(C)=O + ClCl → C=CNC(C=C)S(=O)CCl + Cl: -24.9; -24.6
C=CNC(C=C)S(C)=O + [H][H] → C=CC(NCC)S(C)=O: -25.7; -17.7
C=CNC(C=C)S(C)=O + O → C=CNC(C(C)O)S(C)=O: -14.1; -2.9
C=CNC(C=C)[N+](=O)[O-] + Cl → C=CC(NC(C)Cl)[N+](=O)[O-]: -13.8; -3.5
C=CNC(C=C)[N+](=O)[O-] + Cl → C=CNC(CCCl)[N+](=O)[O-]: -15.6; -4.5
C=CNC(C=C)[N+](=O)[O-] + BrBr → C=CC(NC(Br)CBr)[N+](=O)[O-]: -26.5; -15.1
C=CNC(C=C)[N+](=O)[O-] + [H][H] → C=CC(NCC)[N+](=O)[O-]: -26.8; -18.9
C=CNC(F)C=C + C=CC=C → C=CC(F)NC1CC=CCC1: -36.8; -21.8
C=CNC(F)C=C + Br → C=CNC(F)C(C)Br: -19.6; -8.8
C=CNC(F)C=C + C → C=CC + C=CNCF: 5.4; 3.3
C=CNC(F)C=C + BrBr → C=CC(F)NC(Br)CBr: -26.3; -14.9
C=CNC([SiH3])C=C + ClCl → C=CNC([SiH3])(Cl)C=C + Cl: -32.6; -32.0
C=CNC([SiH3])C=C + O → C=CNC([SiH3])CCO: -8.8; 2.8
C=CNC([SiH3])C=C + Cl → C=CC([SiH3])NC(C)Cl: -17.7; -7.0
C=CNC([SiH3])C=C + C → C=CC + C=CNC[SiH3]: 3.6; 1.3
N#CC=CO + O → N#CC(O)CO: -0.3; 10.8
N#CC=CO + Cl → N#CC(Cl)CO: -1.8; 8.6
N#CC=CO + O → N#CCC(O)O: -11.4; -0.3
N#CC=CO + [H][H] → N#CCCO: -22.1; -13.7
NC(=O)C=CO + Cl → NC(=O)CC(O)Cl: -7.4; 3.8
NC(=O)C=CO + O → N + O=C(O)C=CO: 1.8; 2.9
NC(=O)C=CO + C → C=CO + CC(N)=O: 14.5; 11.4
NC(=O)C=CO + O → NC(=O)CC(O)O: -7.6; 4.1
O=[N+]([O-])C=CO + O → O=[N+]([O-])C(O)CO: -5.0; 5.7
O=[N+]([O-])C=CO + O → O=[N+]([O-])CC(O)O: -9.7; 1.0
O=[N+]([O-])C=CO + Cl → O=[N+]([O-])CC(O)Cl: -8.1; 2.1
O=[N+]([O-])C=CO + Br → O=[N+]([O-])CC(O)Br: -9.5; 0.8